## Bond lengths and angles (calculated, gas phase, atoms numbered as in the SMILES, hydrogens last)

### O=C([C@H]1CCN[C@H](/C=N/O)C1)N(c1ccccc1)[C@H](O)B(O)O

| bond | length (Å) |
| --- | --- |
| O1=C2 | 1.247 |
| C2-C3 | 1.503 |
| C3-C4 | 1.539 |
| C4-C5 | 1.526 |
| C5-N6 | 1.460 |
| N6-C7 | 1.465 |
| C7-C8 | 1.496 |
| C8=N9 | 1.272 |
| N9-O10 | 1.386 |
| C7-C11 | 1.526 |
| C2-N12 | 1.344 |
| N12-C13 | 1.424 |
| C13:C14 | 1.392 |
| C14:C15 | 1.391 |
| C15:C16 | 1.390 |
| C16:C17 | 1.392 |
| C17:C18 | 1.389 |
| N12-C19 | 1.466 |
| C19-O20 | 1.420 |
| C19-B21 | 1.625 |
| B21-O22 | 1.392 |
| B21-O23 | 1.386 |
| C11-C3 | 1.536 |
| C18:C13 | 1.392 |
| C3-H24 | 1.089 |
| C4-H25 | 1.093 |
| C4-H26 | 1.093 |
| C5-H27 | 1.090 |
| C5-H28 | 1.090 |
| N6-H29 | 1.016 |
| C7-H30 | 1.092 |
| C8-H31 | 1.093 |
| O10-H32 | 0.969 |
| C11-H33 | 1.091 |
| C11-H34 | 1.092 |
| C14-H35 | 1.081 |
| C15-H36 | 1.081 |
| C16-H37 | 1.080 |
| C17-H38 | 1.081 |
| C18-H39 | 1.081 |
| C19-H40 | 1.091 |
| O20-H41 | 0.960 |
| O22-H42 | 0.958 |
| O23-H43 | 0.958 |

| angle | value (degrees) |
| --- | --- |
| O1-C2-C3 | 122.0 |
| O1-C2-N12 | 117.4 |
| C3-C2-N12 | 120.6 |
| C2-C3-C4 | 110.2 |
| C2-C3-C11 | 111.6 |
| C4-C3-C11 | 111.0 |
| C3-C4-C5 | 112.3 |
| C4-C5-N6 | 112.8 |
| C5-N6-C7 | 111.1 |
| N6-C7-C8 | 107.5 |
| N6-C7-C11 | 113.4 |
| C8-C7-C11 | 113.0 |
| C7-C8-N9 | 121.1 |
| C8-N9-O10 | 115.7 |

### O=C([C@H]1CCN[C@H](/C=N/O)C1)N(c1ccccc1)[C@@H](O)B(O)O

| bond | length (Å) |
| --- | --- |
| O1=C2 | 1.225 |
| C2-C3 | 1.515 |
| C3-C4 | 1.539 |
| C4-C5 | 1.518 |
| C5-N6 | 1.460 |
| N6-C7 | 1.465 |
| C7-C8 | 1.493 |
| C8=N9 | 1.272 |
| N9-O10 | 1.404 |
| C7-C11 | 1.530 |
| C2-N12 | 1.379 |
| N12-C13 | 1.429 |
| C13:C14 | 1.393 |
| C14:C15 | 1.390 |
| C15:C16 | 1.390 |
| C16:C17 | 1.391 |
| C17:C18 | 1.390 |
| N12-C19 | 1.462 |
| C19-O20 | 1.422 |
| C19-B21 | 1.602 |
| B21-O22 | 1.350 |
| B21-O23 | 1.357 |
| C11-C3 | 1.532 |
| C18:C13 | 1.393 |
| C3-H24 | 1.088 |
| C4-H25 | 1.091 |
| C4-H26 | 1.091 |
| C5-H27 | 1.089 |
| C5-H28 | 1.099 |
| N6-H29 | 1.012 |
| C7-H30 | 1.093 |
| C8-H31 | 1.088 |
| O10-H32 | 0.959 |
| C11-H33 | 1.090 |
| C11-H34 | 1.093 |
| C14-H35 | 1.082 |
| C15-H36 | 1.080 |
| C16-H37 | 1.080 |
| C17-H38 | 1.081 |
| C18-H39 | 1.082 |
| C19-H40 | 1.094 |
| O20-H41 | 0.964 |
| O22-H42 | 0.962 |
| O23-H43 | 0.957 |

| angle | value (degrees) |
| --- | --- |
| O1-C2-C3 | 122.2 |
| O1-C2-N12 | 119.5 |
| C3-C2-N12 | 118.3 |
| C2-C3-C4 | 109.6 |
| C2-C3-C11 | 112.0 |
| C4-C3-C11 | 110.2 |
| C3-C4-C5 | 111.3 |
| C4-C5-N6 | 109.0 |
| C5-N6-C7 | 111.9 |
| N6-C7-C8 | 107.9 |
| N6-C7-C11 | 109.0 |
| C8-C7-C11 | 109.4 |
| C7-C8-N9 | 119.5 |
| C8-N9-O10 | 110.6 |

### O=C([C@H]1CCN[C@@H](/C=N/O)C1)N(c1ccccc1)[C@H](O)B(O)O

| bond | length (Å) |
| --- | --- |
| O1=C2 | 1.235 |
| C2-C3 | 1.515 |
| C3-C4 | 1.523 |
| C4-C5 | 1.519 |
| C5-N6 | 1.460 |
| N6-C7 | 1.460 |
| C7-C8 | 1.492 |
| C8=N9 | 1.272 |
| N9-O10 | 1.402 |
| C7-C11 | 1.527 |
| C2-N12 | 1.356 |
| N12-C13 | 1.426 |
| C13:C14 | 1.393 |
| C14:C15 | 1.390 |
| C15:C16 | 1.391 |
| C16:C17 | 1.391 |
| C17:C18 | 1.390 |
| N12-C19 | 1.501 |
| C19-O20 | 1.399 |
| C19-B21 | 1.594 |
| B21-O22 | 1.363 |
| B21-O23 | 1.348 |
| C11-C3 | 1.533 |
| C18:C13 | 1.391 |
| C3-H24 | 1.093 |
| C4-H25 | 1.089 |
| C4-H26 | 1.091 |
| C5-H27 | 1.089 |
| C5-H28 | 1.101 |
| N6-H29 | 1.012 |
| C7-H30 | 1.100 |
| C8-H31 | 1.088 |
| O10-H32 | 0.959 |
| C11-H33 | 1.091 |
| C11-H34 | 1.093 |
| C14-H35 | 1.082 |
| C15-H36 | 1.081 |
| C16-H37 | 1.081 |
| C17-H38 | 1.081 |
| C18-H39 | 1.080 |
| C19-H40 | 1.091 |
| O20-H41 | 0.961 |
| O22-H42 | 0.960 |
| O23-H43 | 0.974 |

| angle | value (degrees) |
| --- | --- |
| O1-C2-C3 | 121.3 |
| O1-C2-N12 | 120.7 |
| C3-C2-N12 | 118.0 |
| C2-C3-C4 | 111.6 |
| C2-C3-C11 | 109.1 |
| C4-C3-C11 | 110.0 |
| C3-C4-C5 | 109.7 |
| C4-C5-N6 | 109.7 |
| C5-N6-C7 | 111.9 |
| N6-C7-C8 | 108.6 |
| N6-C7-C11 | 109.0 |
| C8-C7-C11 | 110.3 |
| C7-C8-N9 | 119.2 |
| C8-N9-O10 | 110.7 |

### O=C([C@H]1CCN[C@@H](/C=N/O)C1)N(c1ccccc1)[C@@H](O)B(O)O

| bond | length (Å) |
| --- | --- |
| O1=C2 | 1.230 |
| C2-C3 | 1.513 |
| C3-C4 | 1.530 |
| C4-C5 | 1.521 |
| C5-N6 | 1.454 |
| N6-C7 | 1.447 |
| C7-C8 | 1.495 |
| C8=N9 | 1.271 |
| N9-O10 | 1.402 |
| C7-C11 | 1.526 |
| C2-N12 | 1.364 |
| N12-C13 | 1.432 |
| C13:C14 | 1.392 |
| C14:C15 | 1.391 |
| C15:C16 | 1.390 |
| C16:C17 | 1.391 |
| C17:C18 | 1.389 |
| N12-C19 | 1.489 |
| C19-O20 | 1.409 |
| C19-B21 | 1.602 |
| B21-O22 | 1.354 |
| B21-O23 | 1.351 |
| C11-C3 | 1.533 |
| C18:C13 | 1.391 |
| C3-H24 | 1.092 |
| C4-H25 | 1.092 |
| C4-H26 | 1.089 |
| C5-H27 | 1.102 |
| C5-H28 | 1.089 |
| N6-H29 | 1.010 |
| C7-H30 | 1.108 |
| C8-H31 | 1.088 |
| O10-H32 | 0.959 |
| C11-H33 | 1.091 |
| C11-H34 | 1.093 |
| C14-H35 | 1.083 |
| C15-H36 | 1.081 |
| C16-H37 | 1.081 |
| C17-H38 | 1.081 |
| C18-H39 | 1.081 |
| C19-H40 | 1.092 |
| O20-H41 | 0.960 |
| O22-H42 | 0.961 |
| O23-H43 | 0.968 |

| angle | value (degrees) |
| --- | --- |
| O1-C2-C3 | 121.0 |
| O1-C2-N12 | 120.8 |
| C3-C2-N12 | 118.3 |
| C2-C3-C4 | 110.3 |
| C2-C3-C11 | 109.3 |
| C4-C3-C11 | 110.1 |
| C3-C4-C5 | 110.1 |
| C4-C5-N6 | 109.2 |
| C5-N6-C7 | 111.5 |
| N6-C7-C8 | 111.9 |
| N6-C7-C11 | 108.8 |
| C8-C7-C11 | 111.0 |
| C7-C8-N9 | 120.4 |
| C8-N9-O10 | 110.7 |

### c1ncnc(S[C@]23CCC[C@@H]2NCSC3)n1

| bond | length (Å) |
| --- | --- |
| C1:N2 | 1.328 |
| N2:C3 | 1.337 |
| C3:N4 | 1.324 |
| N4:C5 | 1.342 |
| C5-S6 | 1.739 |
| S6-C7 | 1.829 |
| C7-C8 | 1.530 |
| C8-C9 | 1.546 |
| C9-C10 | 1.547 |
| C10-C11 | 1.523 |
| C11-N12 | 1.445 |
| N12-C13 | 1.445 |
| C13-S14 | 1.830 |
| S14-C15 | 1.811 |
| C5:N16 | 1.335 |
| N16:C1 | 1.333 |
| C11-C7 | 1.551 |
| C15-C7 | 1.524 |
| C1-H17 | 1.082 |
| C3-H18 | 1.082 |
| C8-H19 | 1.094 |
| C8-H20 | 1.086 |
| C9-H21 | 1.088 |
| C9-H22 | 1.088 |
| C10-H23 | 1.090 |
| C10-H24 | 1.088 |
| C11-H25 | 1.097 |
| N12-H26 | 1.014 |
| C13-H27 | 1.087 |
| C13-H28 | 1.090 |
| C15-H29 | 1.086 |
| C15-H30 | 1.094 |

| angle | value (degrees) |
| --- | --- |
| N2-C1-N16 | 126.6 |
| C1-N2-C3 | 113.4 |
| N2-C3-N4 | 126.3 |
| C3-N4-C5 | 114.5 |
| N4-C5-S6 | 113.0 |
| N4-C5-N16 | 125.0 |
| S6-C5-N16 | 122.0 |
| C5-S6-C7 | 105.2 |
| S6-C7-C8 | 110.7 |
| S6-C7-C11 | 105.7 |
| S6-C7-C15 | 113.0 |
| C8-C7-C11 | 100.0 |
| C8-C7-C15 | 116.5 |
| C11-C7-C15 | 109.6 |

### N#C[C@]1(/C=N/[C@@H]2C[C@@H]3C[C@]3(Cl)[C@H]2O)CC[C@@H](OC(F)(F)F)CO1

| bond | length (Å) |
| --- | --- |
| N1#C2 | 1.157 |
| C2-C3 | 1.488 |
| C3-C4 | 1.515 |
| C4=N5 | 1.262 |
| N5-C6 | 1.455 |
| C6-C7 | 1.545 |
| C7-C8 | 1.512 |
| C8-C9 | 1.512 |
| C9-C10 | 1.493 |
| C10-Cl11 | 1.757 |
| C10-C12 | 1.515 |
| C12-O13 | 1.413 |
| C3-C14 | 1.527 |
| C14-C15 | 1.523 |
| C15-C16 | 1.517 |
| C16-O17 | 1.448 |
| O17-C18 | 1.335 |
| C18-F19 | 1.319 |
| C18-F20 | 1.340 |
| C18-F21 | 1.341 |
| C16-C22 | 1.516 |
| C22-O23 | 1.421 |
| O23-C3 | 1.415 |
| C12-C6 | 1.538 |
| C10-C8 | 1.499 |
| C4-H24 | 1.094 |
| C6-H25 | 1.094 |
| C7-H26 | 1.089 |
| C7-H27 | 1.090 |
| C8-H28 | 1.079 |
| C9-H29 | 1.079 |
| C9-H30 | 1.079 |
| C12-H31 | 1.093 |
| O13-H32 | 0.962 |
| C14-H33 | 1.089 |
| C14-H34 | 1.087 |
| C15-H35 | 1.088 |
| C15-H36 | 1.092 |
| C16-H37 | 1.090 |
| C22-H38 | 1.085 |
| C22-H39 | 1.096 |

| angle | value (degrees) |
| --- | --- |
| N1-C2-C3 | 178.5 |
| C2-C3-C4 | 108.0 |
| C2-C3-C14 | 109.9 |
| C2-C3-O23 | 109.5 |
| C4-C3-C14 | 112.8 |
| C4-C3-O23 | 105.1 |
| C14-C3-O23 | 111.3 |
| C3-C4-N5 | 120.7 |
| C4-N5-C6 | 116.9 |
| N5-C6-C7 | 110.6 |
| N5-C6-C12 | 110.5 |
| C7-C6-C12 | 105.2 |
| C6-C7-C8 | 105.8 |
| C7-C8-C9 | 117.0 |